# Enthalpies of isomers of C10H9F2N5O4S (computed, gas phase, 298.15 K, ±1.3 kJ/mol)

isomer	ΔH relative to the lowest isomer listed (kJ/mol)
COCC(=O)c1onnc1/N=C/c1snnc1C(F)(F)CO	0.0
COCC(=O)c1onnc1/N=C\c1snnc1C(F)(F)CO	26.6